Reaction enthalpies from bond strengths, computed (isolated molecules, 298.15 K, bond dissociation enthalpies in kcal/mol, ±0.5 kcal/mol)

CC(=S)[N+](=O)[O-] + chloromethane (CCl) -> methane (C) + O=[N+]([O-])C(=S)CCl: ΔH 0.9 kcal/mol
  broken: H-C in CC(=S)[N+](=O)[O-] 83.2, C-Cl in chloromethane (CCl) 83.6
  formed: H-C in methane (C) 104.7, C-Cl in O=[N+]([O-])C(=S)CCl 61.2